Geometry, calculated (gas phase, Å, at the energy minimum)

CS(=O)(=O)[C@H]1NC[C@H](Cl)[C@@]1(/N=N/c1cc(NO)[nH]n1)C(F)(F)F, C9H12ClF3N6O3S

Rotational constants (GHz): 0.402, 0.123, 0.120

35
CS(=O)(=O)[C@H]1NC[C@H](Cl)[C@@]1(/N=N/c1cc(NO)[nH]n1)C(F)(F)F C9H12ClF3N6O3S
F -3.189 -0.194 1.070
C -0.846 -0.334 1.204
O -0.319 1.122 -6.471
N 1.494 -0.771 1.400
H -1.029 -2.066 2.438
C -0.088 -0.043 -2.259
Cl -1.617 -2.879 0.341
H 2.500 1.709 3.296
H 2.373 0.944 4.900
H 0.171 1.834 -6.890
N -0.883 0.112 -0.203
C 0.840 -2.091 1.340
H -1.683 1.520 -2.444
C 0.496 0.205 1.782
N 0.796 -0.593 -3.083
S 0.577 0.379 3.592
H 1.088 -2.579 0.403
C -0.675 -1.845 1.437
C -2.145 0.227 1.788
O 0.343 -0.914 4.169
H 0.718 1.197 1.391
C -0.441 0.929 -4.177
H 1.829 -0.539 0.474
N 0.563 0.028 -4.251
N -0.791 1.734 -5.271
O -0.209 1.508 3.985
H 2.899 -0.033 3.488
F -2.341 -0.170 3.042
C 2.279 0.787 3.828
F -2.148 1.558 1.762
H -1.799 1.778 -5.358
C -0.905 0.927 -2.884
N -0.073 -0.496 -0.932
H 1.054 -0.243 -5.083
H 1.161 -2.708 2.176

N#C[C@]1(Br)CCC[C@@H]1NN, C6H10BrN3

Rotational constants (GHz): 1.259, 0.827, 0.642

20
N#C[C@]1(Br)CCC[C@@H]1NN C6H10BrN3
Br 1.970 1.192 -1.514
H 2.391 0.329 1.450
H -2.362 -0.742 -1.562
C 1.281 -1.022 0.177
H -2.013 0.070 1.050
C 0.121 -0.795 -2.018
H 0.731 1.925 1.314
C 1.413 -0.146 1.425
C 0.305 0.925 1.301
N -1.577 -0.170 0.172
C -0.415 0.682 -0.034
C 0.641 -0.095 -0.853
H 1.311 -0.739 2.330
H 0.573 -1.833 0.348
N -2.588 -0.089 -0.825
H -0.412 0.869 2.120
H -0.682 1.615 -0.543
H -2.607 0.840 -1.238
H 2.219 -1.441 -0.176
N -0.300 -1.375 -2.927

COc1ncc(OC(=O)c2cnon2)s1, C7H5N3O4S

Rotational constants (GHz): 2.464, 0.221, 0.203

20
COc1ncc(OC(=O)c2cnon2)s1 C7H5N3O4S
C 0.223 -2.032 0.112
O 0.169 -2.068 -1.088
C -0.084 1.441 0.988
C 0.536 -4.573 0.463
C -0.300 2.291 -1.012
H 0.296 4.832 -1.046
H -1.465 4.638 -0.978
H 0.549 -4.939 -0.548
O -0.451 3.154 -2.014
C 0.393 -3.244 0.937
N -0.248 2.593 0.244
H -0.682 5.085 -2.522
O 0.143 -0.930 0.863
C -0.016 0.299 0.266
C -0.583 4.520 -1.603
N 0.663 -5.367 1.484
S -0.159 0.613 -1.439
N 0.434 -3.252 2.242
O 0.599 -4.551 2.590
H -0.019 1.490 2.062

CO[C@H]1CC[C@@H](/C=N\O)OSC1, C7H13NO3S

Rotational constants (GHz): 1.262, 0.551, 0.441

25
CO[C@H]1CC[C@@H](/C=N\O)OSC1 C7H13NO3S
C 0.630 0.705 1.568
H 1.199 2.754 1.333
H -1.154 -2.909 -3.666
H 0.279 -1.406 1.547
C -0.475 -0.148 -2.832
H 1.165 0.571 2.519
O -0.696 -2.336 -3.049
H -1.091 0.042 -0.270
C 1.343 1.808 0.808
S 0.769 2.117 -0.864
N -1.054 -1.056 -3.514
H -1.687 -0.580 2.286
C -0.273 -0.667 -0.399
C 0.475 -0.363 -1.692
O -0.671 1.185 1.847
H -2.296 0.919 3.007
C -1.397 0.371 2.739
H -0.719 -1.653 -0.534
H -0.818 0.167 3.645
H 2.412 1.601 0.751
O 1.370 0.758 -1.600
H 1.648 -0.905 0.586
H 1.136 -1.196 -1.933
C 0.619 -0.645 0.844
H -0.714 0.866 -3.126

COC(=O)c1cncc(S[C@H](N)c2nnon2)c1, C9H9N5O3S

Rotational constants (GHz): 0.533, 0.328, 0.239

27
COC(=O)c1cncc(S[C@H](N)c2nnon2)c1 C9H9N5O3S
N 0.803 2.660 -2.402
C -2.406 0.520 0.936
H -0.106 2.227 -2.297
N 2.871 -0.205 -1.365
C -1.137 2.348 0.455
H 2.765 2.464 -1.750
H -0.980 -4.268 1.019
H 0.873 -0.312 1.033
C -1.470 -1.724 1.419
N 0.812 -0.116 -2.177
N 2.545 -1.393 -1.590
N -2.348 1.816 0.630
H -0.944 -3.915 2.755
C 1.802 0.592 -1.728
O 1.249 -1.398 -2.103
H -1.101 3.403 0.213
C 0.053 1.629 0.577
O -0.303 -2.372 1.523
H 0.715 3.648 -2.212
O -2.546 -2.245 1.565
C 1.773 2.065 -1.538
C -0.427 -3.771 1.811
H -3.388 0.086 1.067
S 1.608 2.411 0.288
C -1.278 -0.286 1.092
C -0.023 0.280 0.915
H 0.589 -4.145 1.865

C=CC[C@H]1O[C@@H]1c1ccco1, C9H10O2

Rotational constants (GHz): 3.893, 0.461, 0.449

21
C=CC[C@H]1O[C@@H]1c1ccco1 C9H10O2
C 1.217 2.445 1.593
C -0.663 -1.673 -0.600
C 0.230 0.525 0.378
C -0.522 -3.113 -2.292
C -0.531 -0.724 0.513
H 1.969 1.862 2.114
H 2.394 4.192 1.553
C 1.460 3.718 1.288
H 1.308 -2.328 -1.217
H -1.329 -0.753 1.247
H 0.727 4.319 0.768
H 0.690 0.720 -0.586
O 0.785 -0.611 1.052
C -0.048 1.722 1.244
H -2.747 -3.153 -2.482
O -1.931 -1.950 -1.009
H -0.151 -3.782 -3.048
C 0.241 -2.356 -1.344
H -0.545 1.373 2.151
C -1.822 -2.829 -2.044
H -0.730 2.396 0.721